One bond to hydrogen stretched or pressed: computed positions (Å) and forces (kcal/mol/Å, ±0.2); atoms in the order of the SMILES, hydrogens last

molecule,bond,relaxed length (Å),length (Å),"force on H, away from its neighbour (kcal/mol/Å)",energy above the relaxed shape (kcal/mol)
NC[C@H](COc1ccccc1)C(=O)O,C9–H24,1.080,1.189,-64.9,3.9
C=C[C@H](CO)N/C=C\C(C)=O,C2–H14,1.085,1.302,-94.0,12.5
COC(CB(O)O)(OC)c1cccs1,C1–H17,1.091,0.959,147.3,8.5
C=C/C=C(\C(=O)O)C(=O)CCO,O7–H17,0.967,1.160,-116.4,14.0
C=CC/N=C/C=C\C(C)(C)C,C9–H20,1.091,1.003,85.7,3.4
C=C(C)C/C=C/N,C3–H10,1.087,1.197,-61.4,3.7
C1O[C@H]1[C@H]1COO1,C4–H11,1.092,1.420,-97.7,21.9

**NC[C@H](COc1ccccc1)C(=O)O**

atom,x (Å),y (Å),z (Å),Fx (kcal/mol/Å),Fy (kcal/mol/Å),Fz (kcal/mol/Å)
N1,0.651,-3.282,1.975,-0.2,-0.2,-0.1
C2,0.371,-1.866,1.694,0.0,0.6,0.2
C3,-0.704,-1.756,0.613,0.1,-0.4,-0.9
C4,-0.856,-0.334,0.112,0.2,0.3,1.3
O5,0.385,0.031,-0.474,0.2,0.1,-0.1
C6,0.484,1.293,-0.979,-0.4,-0.1,0.3
C7,-0.559,2.215,-0.990,1.4,0.0,-0.5
C8,-0.341,3.481,-1.534,-0.5,2.3,-0.8
C9,0.894,3.830,-2.060,8.7,55.0,-23.3
C10,1.929,2.897,-2.043,1.3,2.1,-1.1
C11,1.729,1.636,-1.507,0.0,-0.5,0.1
C12,-2.060,-2.278,1.080,0.6,-0.4,0.5
O13,-3.093,-1.712,0.837,-0.5,0.1,-0.1
O14,-2.029,-3.420,1.771,-0.2,0.4,-0.2
H15,1.205,-3.682,1.229,0.1,-0.1,0.0
H16,1.186,-3.381,2.827,0.1,-0.1,0.2
H17,0.006,-1.407,2.615,0.1,-0.2,-0.1
H18,1.252,-1.313,1.370,0.0,0.0,0.0
H19,-0.396,-2.378,-0.235,-0.1,0.1,0.4
H20,-1.096,0.340,0.940,-0.1,-0.3,-0.3
H21,-1.663,-0.279,-0.616,-0.3,0.0,-0.5
H22,-1.529,1.967,-0.591,-0.5,0.0,0.2
H23,-1.153,4.193,-1.542,0.0,-0.1,0.1
H24,1.068,4.912,-2.520,-9.6,-59.1,25.1
H25,2.898,3.155,-2.448,-0.1,-0.2,0.0
H26,2.522,0.901,-1.487,-0.4,0.5,-0.1
H27,-1.087,-3.668,1.923,0.0,0.0,-0.1

**C=C[C@H](CO)N/C=C\C(C)=O**

atom,x (Å),y (Å),z (Å),Fx (kcal/mol/Å),Fy (kcal/mol/Å),Fz (kcal/mol/Å)
C1,-1.296,3.112,1.225,6.0,2.7,0.3
C2,-0.429,2.106,1.300,81.0,15.1,5.9
C3,-0.832,0.659,1.295,6.8,0.3,0.0
C4,-0.568,0.010,2.650,0.1,-0.4,0.5
O5,-1.008,-1.329,2.683,0.1,-0.7,-0.5
N6,-0.126,-0.090,0.271,-1.3,-0.3,0.5
C7,-0.688,-0.473,-0.886,-0.5,-0.1,-0.2
C8,-0.017,-1.037,-1.932,-0.2,0.1,-0.2
C9,1.411,-1.237,-1.901,0.1,-0.2,0.1
C10,2.056,-1.831,-3.127,-0.1,0.4,0.0
O11,2.103,-0.933,-0.922,-0.1,0.1,0.0
H12,-2.359,2.930,1.140,0.1,-1.1,0.0
H13,-0.969,4.141,1.245,-0.4,0.0,0.1
H14,0.847,2.346,1.394,-92.1,-17.7,-6.7
H15,-1.899,0.577,1.082,-0.3,1.1,-0.2
H16,0.500,0.084,2.885,-0.2,0.3,-0.3
H17,-1.122,0.543,3.420,0.2,0.0,-0.1
H18,-0.563,-1.794,1.968,-0.3,0.5,0.5
H19,0.888,-0.173,0.287,0.6,0.3,0.3
H20,-1.760,-0.322,-0.949,0.3,0.0,-0.1
H21,-0.577,-1.331,-2.806,0.2,0.1,0.2
H22,1.562,-2.761,-3.404,-0.2,-0.4,-0.1
H23,3.109,-2.012,-2.935,0.2,0.1,0.0
H24,1.951,-1.143,-3.967,0.1,-0.1,0.0

**COC(CB(O)O)(OC)c1cccs1**

atom,x (Å),y (Å),z (Å),Fx (kcal/mol/Å),Fy (kcal/mol/Å),Fz (kcal/mol/Å)
C1,-2.677,-0.944,-0.980,55.0,-110.4,-66.0
O2,-1.298,-0.731,-1.237,3.6,-0.6,-0.7
C3,-0.548,-0.209,-0.168,-0.8,-1.2,-1.3
C4,-0.674,-1.027,1.113,0.1,0.4,0.2
B5,0.079,-0.442,2.378,-0.5,-0.1,-0.7
O6,0.657,-1.319,3.243,0.3,-0.2,0.7
O7,0.117,0.889,2.659,0.2,0.3,0.4
O8,-0.996,1.101,0.162,-0.4,0.1,0.1
C9,-1.030,2.011,-0.933,-0.2,0.1,-0.1
C10,0.875,-0.189,-0.674,0.9,0.4,0.4
C11,1.949,0.471,-0.138,-0.8,-0.3,-0.4
C12,3.153,0.219,-0.847,0.9,0.8,0.7
C13,2.965,-0.628,-1.902,0.2,-0.4,-0.5
S14,1.333,-1.115,-2.044,-0.4,-0.1,-0.1
H15,-3.148,-1.061,-1.950,0.6,-2.1,-0.9
H16,-2.838,-1.848,-0.393,0.6,-2.0,-1.4
H17,-3.065,-0.194,-0.525,-58.8,115.5,69.9
H18,-0.336,-2.042,0.907,0.0,0.0,-0.2
H19,-1.733,-1.084,1.381,-0.1,0.0,0.1
H20,1.037,-0.865,3.999,-0.1,-0.1,-0.3
H21,-0.324,1.374,1.950,-0.1,0.1,-0.2
H22,-1.769,1.702,-1.671,0.4,0.1,0.1
H23,-0.053,2.083,-1.412,-0.2,0.0,0.1
H24,-1.308,2.974,-0.516,0.1,-0.1,-0.1
H25,1.877,1.111,0.729,0.1,0.0,0.1
H26,4.109,0.647,-0.585,-0.6,-0.3,-0.2
H27,3.699,-0.986,-2.604,-0.1,0.2,0.1

**C=C/C=C(\C(=O)O)C(=O)CCO**

atom,x (Å),y (Å),z (Å),Fx (kcal/mol/Å),Fy (kcal/mol/Å),Fz (kcal/mol/Å)
C1,3.330,2.146,-0.959,0.1,-0.3,0.1
C2,2.745,1.060,-0.433,-0.4,0.7,-0.4
C3,1.303,0.943,-0.418,0.2,0.0,-0.1
C4,0.534,-0.078,0.021,0.9,1.7,0.0
C5,1.074,-1.348,0.564,6.7,-8.3,5.7
O6,0.601,-2.436,0.351,-2.4,-0.8,-1.8
O7,2.165,-1.184,1.342,31.0,-97.2,32.1
C8,-0.954,0.077,-0.127,-0.7,0.2,0.2
O9,-1.400,1.067,-0.680,0.3,-0.3,0.1
C10,-1.880,-0.968,0.441,-0.1,-0.2,0.1
C11,-3.328,-0.512,0.431,-0.3,0.5,0.4
O12,-3.831,-0.348,-0.879,-0.2,-0.3,0.0
H13,4.405,2.248,-0.986,0.0,0.0,0.0
H14,2.740,2.953,-1.373,-0.2,0.2,0.0
H15,3.344,0.266,-0.018,0.1,-0.6,0.3
H16,0.752,1.773,-0.847,0.1,-0.1,-0.1
H17,2.478,-2.252,1.670,-35.8,104.9,-36.1
H18,-1.764,-1.880,-0.146,0.2,-0.1,0.1
H19,-1.558,-1.222,1.454,-0.1,0.1,-0.3
H20,-3.946,-1.272,0.906,0.1,0.2,-0.1
H21,-3.432,0.414,1.005,0.2,-0.4,-0.1
H22,-3.326,0.374,-1.262,0.1,0.2,-0.1

**C=CC/N=C/C=C\C(C)(C)C**

atom,x (Å),y (Å),z (Å),Fx (kcal/mol/Å),Fy (kcal/mol/Å),Fz (kcal/mol/Å)
C1,4.059,0.556,-2.352,-0.1,-0.7,0.3
C2,3.999,-0.113,-1.202,0.0,0.6,-0.2
C3,3.218,0.354,-0.012,-0.2,-0.1,0.2
N4,2.311,-0.692,0.431,1.2,-0.2,-0.1
C5,1.066,-0.412,0.417,-0.8,0.8,-0.2
C6,0.088,-1.408,0.835,-1.0,0.0,0.2
C7,-1.248,-1.278,0.873,0.8,0.0,-0.5
C8,-2.117,-0.092,0.498,0.0,2.4,2.0
C9,-3.578,-0.487,0.724,19.3,63.1,46.2
C10,-1.809,1.119,1.386,0.7,-0.4,-0.4
C11,-1.945,0.277,-0.978,-0.1,0.0,-0.4
H12,4.639,0.190,-3.186,0.1,0.1,0.0
H13,3.526,1.488,-2.487,0.0,0.2,0.1
H14,4.525,-1.053,-1.086,0.0,-0.1,0.0
H15,2.695,1.288,-0.252,0.1,-0.1,-0.1
H16,3.907,0.554,0.813,0.0,-0.1,-0.1
H17,0.719,0.572,0.093,0.0,-0.3,0.1
H18,0.527,-2.348,1.145,0.1,-0.2,0.0
H19,-1.795,-2.149,1.220,0.0,-0.3,0.1
H20,-3.826,-1.275,0.155,-20.8,-67.3,-48.8
H21,-4.240,0.341,0.467,0.5,1.1,1.1
H22,-3.752,-0.752,1.768,0.5,1.5,0.5
H23,-1.949,0.869,2.438,0.0,0.0,-0.1
H24,-2.482,1.941,1.138,-0.2,0.0,0.0
H25,-0.787,1.470,1.260,0.1,0.2,0.1
H26,-2.177,-0.576,-1.616,0.1,-0.2,-0.3
H27,-0.930,0.597,-1.207,-0.2,-0.1,0.0
H28,-2.624,1.091,-1.239,0.0,0.1,0.1

**C=C(C)C/C=C/N**

atom,x (Å),y (Å),z (Å),Fx (kcal/mol/Å),Fy (kcal/mol/Å),Fz (kcal/mol/Å)
C1,-0.714,2.452,-0.777,-0.3,-0.5,0.3
C2,-0.665,1.325,-0.063,-2.4,2.2,-1.7
C3,-1.895,0.544,0.287,-44.7,24.1,-19.6
C4,0.645,0.756,0.423,0.1,-0.5,0.1
C5,0.981,-0.546,-0.244,-0.1,0.2,-0.4
C6,1.056,-1.711,0.405,0.3,-0.3,0.3
N7,1.243,-2.965,-0.185,0.1,-0.8,0.9
H8,-1.654,2.849,-1.136,0.4,-0.2,0.2
H9,0.185,3.002,-1.017,0.5,0.2,0.0
H10,-2.881,1.058,-0.155,50.4,-26.7,22.8
H11,-1.825,-0.475,-0.095,-1.9,0.5,-1.1
H12,-2.002,0.468,1.372,-1.8,1.0,-1.1
H13,0.589,0.595,1.503,0.2,0.0,0.1
H14,1.435,1.487,0.242,-0.4,0.0,0.1
H15,1.129,-0.523,-1.319,0.0,0.0,0.0
H16,0.899,-1.747,1.477,0.0,0.0,-0.1
H17,1.591,-2.922,-1.129,0.3,0.0,-0.3
H18,1.792,-3.601,0.371,-0.5,0.6,-0.5

**C1O[C@H]1[C@H]1COO1**

atom,x (Å),y (Å),z (Å),Fx (kcal/mol/Å),Fy (kcal/mol/Å),Fz (kcal/mol/Å)
C1,1.746,-0.851,-0.055,0.2,0.3,-0.3
O2,0.569,-1.564,0.335,-1.4,1.1,1.4
C3,0.452,-0.575,-0.679,1.7,4.2,-8.0
C4,-0.328,0.649,-0.320,-1.4,55.4,-54.0
C5,-1.636,0.483,0.425,-0.6,6.0,-4.9
O6,-1.166,1.426,1.415,0.6,0.3,0.2
O7,0.206,1.342,0.830,-5.5,-4.5,-10.6
H8,2.117,-0.161,0.691,0.0,-0.2,-0.2
H9,2.477,-1.437,-0.595,-0.1,0.2,0.1
H10,0.258,-0.969,-1.671,-0.1,0.4,0.7
H11,-0.402,1.527,-1.434,5.3,-62.1,75.3
H12,-1.766,-0.507,0.859,1.3,-0.8,-0.5
H13,-2.543,0.835,-0.060,0.2,-0.4,0.8